# Calculated electron affinities of radicals (isolated molecules, 298.15 K, from a machine-learned potential, ±2 kJ/mol)

| radical | anion | electron affinity (kJ/mol) |
| --- | --- | --- |
| [NH]C(=O)CCc1cccc(C=O)c1 | [NH-]C(=O)CCc1cccc(C=O)c1 | 309.6 |
| NC(=O)[CH]Cc1cccc(C=O)c1 | NC(=O)[CH-]Cc1cccc(C=O)c1 | 187.5 |
| Cc1ccc(C)c(C([NH])=O)c1 | Cc1ccc(C)c(C([NH-])=O)c1 | 285.8 |
| [CH2]C(=O)OC1CC(S)CO1 | [CH2-]C(=O)OC1CC(S)CO1 | 196.6 |
| CC(=O)OC1CC([S])CO1 | CC(=O)OC1CC([S-])CO1 | 244.2 |
| CC(C)N1CC[C](C(=O)O)CC1 | CC(C)N1CC[C-](C(=O)O)CC1 | 155.1 |
| CC(C)N1CCC(C([O])=O)CC1 | CC(C)N1CCC(C(=O)[O-])CC1 | 332.8 |
| [C]#CCC=Cc1cccc(CO)c1 | [C-]#CCC=Cc1cccc(CO)c1 | 332.5 |
| C#CCC=Cc1cccc(C[O])c1 | C#CCC=Cc1cccc(C[O-])c1 | 216.1 |
| CCc1cccc([N]C(=O)CC(=O)OC)c1 | CCc1cccc([N-]C(=O)CC(=O)OC)c1 | 280.9 |
| CCc1cccc(NC(=O)[CH]C(=O)OC)c1 | CCc1cccc(NC(=O)[CH-]C(=O)OC)c1 | 285.8 |
| [NH]c1cnn[nH]1 | [NH-]c1cnn[nH]1 | 180.5 |
| NC1=CN=N[N]1 | Nc1cnn[n-]1 | 254.5 |
| c1ncc2c(n1)[N]N=N2 | c1ncc2nn[n-]c2n1 | 408.8 |